**Effects of one substituent (computed, isolated molecules, 298.15 K, from a machine-learned potential, ±2 kJ/mol)**

Bond dissociation enthalpy:

{"substituent": "acetoxy", "molecule": "CC(=O)Oc1cscn1", "product": "CC(=O)Oc1[c]scn1 + [H]", "bond_dissociation_enthalpy_kj_per_mol": 497.6}
{"substituent": "nitro", "molecule": "O=[N+]([O-])c1cscn1", "product": "O=[N+]([O-])c1[c]scn1 + [H]", "bond_dissociation_enthalpy_kj_per_mol": 506.8}
{"substituent": "carbamoyl", "molecule": "NC(=O)c1cscn1", "product": "NC(=O)c1[c]scn1 + [H]", "bond_dissociation_enthalpy_kj_per_mol": 505.6}
{"substituent": "trifluoromethyl", "molecule": "FC(F)(F)c1cscn1", "product": "FC(F)(F)c1[c]scn1 + [H]", "bond_dissociation_enthalpy_kj_per_mol": 503.2}
{"substituent": "phenyl", "molecule": "c1ccc(-c2cscn2)cc1", "product": "[c]1scnc1-c1ccccc1 + [H]", "bond_dissociation_enthalpy_kj_per_mol": 494.2}
{"substituent": "benzyl", "molecule": "c1ccc(Cc2cscn2)cc1", "product": "[c]1scnc1Cc1ccccc1 + [H]", "bond_dissociation_enthalpy_kj_per_mol": 496.7}
{"substituent": "mercapto", "molecule": "Sc1cscn1", "product": "Sc1[c]scn1 + [H]", "bond_dissociation_enthalpy_kj_per_mol": 500.4}
{"substituent": "carboxy", "molecule": "O=C(O)c1cscn1", "product": "O=C(O)c1[c]scn1 + [H]", "bond_dissociation_enthalpy_kj_per_mol": 506.6}

Hydrolysis of the C(=O)-O bond with O:

{"substituent": "isopropyl", "molecule": "COOCC(=O)OCC(C)C", "product": "CC(C)CO + COOCC(=O)O", "reaction_enthalpy_kj_per_mol": 21.3}
{"substituent": "H", "molecule": "COOCC(=O)OC", "product": "CO + COOCC(=O)O", "reaction_enthalpy_kj_per_mol": 21.2}
{"substituent": "bromo", "molecule": "COOCC(=O)OCBr", "product": "COOCC(=O)O + OCBr", "reaction_enthalpy_kj_per_mol": -1.0}
{"substituent": "mercapto", "molecule": "COOCC(=O)OCS", "product": "COOCC(=O)O + OCS", "reaction_enthalpy_kj_per_mol": 13.8}
{"substituent": "carbamoyl", "molecule": "COOCC(=O)OCC(N)=O", "product": "COOCC(=O)O + NC(=O)CO", "reaction_enthalpy_kj_per_mol": 9.7}
{"substituent": "methoxy", "molecule": "COCOC(=O)COOC", "product": "COCO + COOCC(=O)O", "reaction_enthalpy_kj_per_mol": 3.1}
{"substituent": "formyl", "molecule": "COOCC(=O)OCC=O", "product": "COOCC(=O)O + O=CCO", "reaction_enthalpy_kj_per_mol": 4.0}